Isomers (calculated, gas phase, 298.15 K)

C11H13F2N (±1 kJ/mol):

isomer: enthalpy above the lowest of these (kJ/mol)
- Nc1ccc([C@@H]2CC[C@@H]2C(F)F)cc1: 7
- Nc1ccc([C@@H]2CC[C@H]2C(F)F)cc1: 0

C9H14F2N6O2 (±1.2 kJ/mol):

- NCNc1nnc(C(=O)[C@@H](C(F)F)[C@H]2CCNN2)o1: 1
- NCNc1nnc(C(=O)[C@@H](C(F)F)[C@@H]2CCNN2)o1: 0

C5H4N2OS (±1.7 kJ/mol):

- CSc1cc(C#N)no1: 103
- CSc1cc(C#N)on1: 101
- O=Cc1ccc(S)nn1: 35
- COc1csc(C#N)n1: 0

C14H9N3O4S (±1.3 kJ/mol):

- NC(=O)c1ccccc1C#C[C@@]1(C(=O)c2conn2)S[C@@H]1O: 2
- NC(=O)c1ccccc1C#C[C@@]1(C(=O)c2conn2)S[C@H]1O: 0

C8H10O4 (±0.9 kJ/mol):

- CC(=O)CC(=O)/C=C(/O)C(C)=O: 34
- CC(=O)CC(=O)/C=C(\O)C(C)=O: 0

C8H10N2 (±0.8 kJ/mol):

- N#C[C@H]1CC[C@@H](C#N)CC1: 5
- N#C[C@H]1CC[C@H](C#N)CC1: 0

C14H18N4O3S2 (±1.4 kJ/mol):

- CSc1ccnnc1O[C@@]1(NC(C)=O)C[C@H](CO)CS[C@H]1C#N: 19
- CSc1ccnnc1O[C@@]1(NC(C)=O)C[C@@H](CO)CS[C@@H]1C#N: 6
- CSc1ccnnc1O[C@@]1(NC(C)=O)C[C@@H](CO)CS[C@H]1C#N: 2
- CSc1ccnnc1O[C@@]1(NC(C)=O)C[C@H](CO)CS[C@@H]1C#N: 0

C10H18S (±0.9 kJ/mol):

- C1CCS[C@@H]2CCC[C@H]2CC1: 2
- C1CCS[C@@H]2CCC[C@@H]2CC1: 0